Electron affinities of radicals, computed (isolated molecules, 298.15 K, from a machine-learned potential, ±0.02 eV):

radical,anion,electron affinity (eV)
O=C(O)[CH]CCCc1ccccc1,O=C(O)[CH-]CCCc1ccccc1,1.791
O=C(O)[CH]CCc1ccccc1,O=C(O)[CH-]CCc1ccccc1,1.864
O=C(O)[CH]CCCF,O=C(O)[CH-]CCCF,1.875
O=C(O)[CH]CC1CO1,O=C(O)[CH-]CC1CO1,1.974
O=C(O)[CH]CCCl,O=C(O)[CH-]CCCl,2.111
[O]C(=O)CCCc1ccccc1,O=C([O-])CCCc1ccccc1,3.519
[O]C(=O)CCCCc1ccccc1,O=C([O-])CCCCc1ccccc1,3.553
[O]C(=O)CCCCF,O=C([O-])CCCCF,3.554
[O]C(=O)CCC1CO1,O=C([O-])CCC1CO1,3.573
[O]C(=O)CCCCl,O=C([O-])CCCCl,3.648
[O]C(=O)CCCl,O=C([O-])CCCl,3.774